## Computed bonds broken and formed (gas phase, 298.15 K, bond dissociation enthalpies in kJ/mol, machine-learned potential, ±2 kJ/mol)

CP(C)CCCCO + OO -> O + CP(C)CC(O)CCO
Broken: H-C in CP(C)CCCCO 403.2, O-O in OO 209.5
Formed: H-O in O 496.4, C-O in CP(C)CC(O)CCO 403.9
ΔH = 612.7 - 900.3 = -287.6 kJ/mol

CP(C)CCCN + O -> CP(C)CO + CCN
Broken: C-C in CP(C)CCCN 351.8, O-H in O 496.4
Formed: C-O in CP(C)CO 363.3, C-H in CCN 425.7
ΔH = 848.2 - 789.0 = 59.2 kJ/mol